Reaction enthalpies from bond strengths (calculated, gas phase, 298.15 K, bond dissociation enthalpies in kJ/mol, from a machine-learned potential, ±2 kJ/mol)

CC#CCC(=O)C=[N+]=[N-] + N (ammonia) -> [N-]=[N+]=CN + CC#CCC=O; broken C-C in CC#CCC(=O)C=[N+]=[N-] 379.5, N-H in N (ammonia) 448.6; formed C-N in [N-]=[N+]=CN 337.4, C-H in CC#CCC=O 376.6; ΔH 828.1 - 714.0 = 114.1 kJ/mol

CC(=O)CC(=O)C=[N+]=[N-] + N (ammonia) -> CC(N)=O (acetamide) + CC(=O)C=[N+]=[N-]; broken C-C in CC(=O)CC(=O)C=[N+]=[N-] 326.1, N-H in N (ammonia) 448.6; formed C-N in CC(N)=O (acetamide) 410.2, C-H in CC(=O)C=[N+]=[N-] 401.6; ΔH 774.7 - 811.8 = -37.1 kJ/mol

CC(C)CC(=O)C=[N+]=[N-] + Cl (hydrogen chloride) -> CC(C)CCl + [N-]=[N+]=CC=O; broken C-C in CC(C)CC(=O)C=[N+]=[N-] 349.7, Cl-H in Cl (hydrogen chloride) 431.1; formed C-Cl in CC(C)CCl 357.7, C-H in [N-]=[N+]=CC=O 370.7; ΔH 780.8 - 728.4 = 52.4 kJ/mol